One bond to hydrogen stretched or pressed: computed positions (Å) and forces (kcal/mol/Å, ±0.2); atoms in the order of the SMILES, hydrogens last

molecule,bond,relaxed length (Å),length (Å),"force on H, away from its neighbour (kcal/mol/Å)",energy above the relaxed shape (kcal/mol)
C=C[C@H](OC(=O)CC(F)(F)F)c1ccccc1,C7–H23,1.090,1.199,-61.7,3.7
CN(Cc1ccccc1)C(=O)Cc1ccco1,C12–H28,1.088,1.001,86.5,3.5
C=C[C@H](O)/C=C\N,C5–H13,1.080,1.296,-96.6,12.8
CC[C@H]1C(=O)NC(=O)[C@@H]1c1ccncc1,C1–H18,1.089,1.416,-102.8,22.7
C=CO[C@H](/C=C/C(N)=O)C(=O)O,C4–H16,1.094,0.963,142.8,8.2
Nc1ccc([C@H]2CC[C@@H]([C@@H]3CO3)C2=O)cc1,N1–H17,1.006,1.208,-113.7,14.1

# C=C[C@H](OC(=O)CC(F)(F)F)c1ccccc1

atom,x (Å),y (Å),z (Å),Fx (kcal/mol/Å),Fy (kcal/mol/Å),Fz (kcal/mol/Å)
C1,-1.162,2.491,1.258,0.5,-0.9,0.1
C2,-1.354,1.883,0.090,-0.1,-0.2,0.2
C3,-1.025,0.454,-0.214,-0.6,0.2,0.2
O4,-0.457,-0.130,0.981,0.0,0.8,-0.3
C5,-0.583,-1.452,1.101,2.3,-1.1,-0.6
O6,-1.143,-2.170,0.316,-0.1,0.3,0.7
C7,0.106,-1.970,2.343,53.4,-5.2,-10.9
C8,-0.048,-1.112,3.575,4.1,-0.3,-0.4
F9,0.385,-1.783,4.650,-0.4,0.0,0.2
F10,-1.325,-0.787,3.795,-0.6,-0.2,-0.5
F11,0.653,0.021,3.515,-0.3,0.6,0.3
C12,-0.053,0.314,-1.360,-0.3,0.1,0.6
C13,-0.349,-0.517,-2.435,-0.1,-0.6,-0.8
C14,0.549,-0.644,-3.491,-1.0,-0.3,0.3
C15,1.751,0.050,-3.467,1.2,0.4,-0.1
C16,2.057,0.875,-2.387,-1.1,-0.5,0.1
C17,1.154,1.011,-1.340,0.7,0.4,-0.4
H18,-1.432,3.528,1.382,-0.2,0.6,0.1
H19,-0.738,1.971,2.104,-0.2,0.2,-0.4
H20,-1.776,2.425,-0.748,0.1,0.0,0.0
H21,-1.936,-0.096,-0.454,0.3,0.2,0.0
H22,-0.300,-2.952,2.563,2.0,-0.6,-0.5
H23,1.278,-2.080,2.117,-60.3,5.8,11.8
H24,-1.276,-1.075,-2.437,0.2,0.1,0.1
H25,0.311,-1.289,-4.325,0.1,0.0,0.1
H26,2.451,-0.051,-4.284,-0.2,0.0,0.1
H27,2.991,1.416,-2.366,0.5,0.3,0.0
H28,1.380,1.661,-0.505,-0.1,0.0,0.1

# CN(Cc1ccccc1)C(=O)Cc1ccco1

atom,x (Å),y (Å),z (Å),Fx (kcal/mol/Å),Fy (kcal/mol/Å),Fz (kcal/mol/Å)
C1,1.754,-0.752,0.956,-0.1,0.2,0.0
N2,1.602,0.616,0.502,0.2,-0.5,-0.8
C3,1.952,0.861,-0.895,0.4,0.2,0.2
C4,0.890,0.352,-1.836,-0.4,0.2,-0.5
C5,1.013,-0.896,-2.444,0.4,0.3,0.4
C6,0.006,-1.386,-3.269,-1.0,-0.1,-0.6
C7,-1.137,-0.628,-3.495,0.8,0.2,0.4
C8,-1.265,0.623,-2.896,-0.4,-0.3,-0.2
C9,-0.259,1.112,-2.072,0.6,0.0,0.5
C10,0.872,1.568,1.145,0.8,-1.4,-0.6
O11,0.633,2.656,0.641,-0.3,-0.3,1.0
C12,0.340,1.234,2.528,25.8,-70.1,-32.7
C13,-0.790,0.268,2.440,-0.7,-1.7,-1.1
C14,-1.601,-0.125,1.426,0.6,0.0,0.7
C15,-2.497,-1.097,1.984,0.4,0.4,0.3
C16,-2.158,-1.215,3.288,0.3,0.4,-0.3
O17,-1.114,-0.392,3.588,-0.3,-0.3,-0.4
H18,2.761,-1.092,0.714,0.0,0.1,0.1
H19,1.034,-1.416,0.473,0.0,0.1,-0.1
H20,1.619,-0.823,2.029,-0.1,-0.2,0.1
H21,2.900,0.358,-1.091,-0.2,0.1,0.1
H22,2.088,1.932,-1.014,-0.1,-0.2,0.1
H23,1.905,-1.486,-2.275,0.1,-0.1,0.1
H24,0.114,-2.355,-3.736,0.1,0.1,0.0
H25,-1.919,-1.005,-4.138,-0.2,-0.1,-0.1
H26,-2.149,1.220,-3.076,0.1,0.0,0.0
H27,-0.354,2.080,-1.599,0.0,-0.1,-0.1
H28,0.039,2.101,2.927,-26.4,74.9,34.3
H29,1.119,0.823,3.171,0.5,-1.2,-0.8
H30,-1.560,0.227,0.409,-0.1,-0.2,0.1
H31,-3.281,-1.630,1.478,-0.5,-0.3,-0.1
H32,-2.534,-1.808,4.100,-0.2,-0.2,0.3

# C=C[C@H](O)/C=C\N

atom,x (Å),y (Å),z (Å),Fx (kcal/mol/Å),Fy (kcal/mol/Å),Fz (kcal/mol/Å)
C1,-1.512,-0.787,1.451,0.0,0.1,0.3
C2,-1.056,-1.063,0.231,-0.8,0.4,-0.8
C3,0.391,-1.048,-0.173,1.0,-3.2,-2.4
O4,1.172,-0.740,0.981,-0.3,0.7,-0.8
C5,0.631,-0.079,-1.302,14.9,-32.9,-79.6
C6,0.609,1.257,-1.159,1.0,-1.3,-6.0
N7,0.461,1.947,0.028,0.3,0.1,1.0
H8,-0.833,-0.554,2.258,0.0,0.0,0.3
H9,-2.571,-0.806,1.662,0.3,0.0,-0.1
H10,-1.745,-1.310,-0.567,0.2,0.0,-0.1
H11,0.649,-2.053,-0.525,-0.1,0.3,0.3
H12,2.030,-0.447,0.666,0.4,0.0,0.0
H13,0.858,-0.560,-2.484,-16.8,36.5,87.9
H14,0.780,1.886,-2.021,0.1,0.2,0.0
H15,0.116,1.412,0.807,-0.2,-0.1,0.4
H16,0.057,2.863,-0.050,-0.1,-0.6,-0.2

# CC[C@H]1C(=O)NC(=O)[C@@H]1c1ccncc1

atom,x (Å),y (Å),z (Å),Fx (kcal/mol/Å),Fy (kcal/mol/Å),Fz (kcal/mol/Å)
C1,-2.184,0.225,1.576,-39.5,24.2,-66.6
C2,-1.028,1.174,1.853,-4.1,3.2,-8.1
C3,-0.037,1.232,0.697,0.6,0.0,0.4
C4,1.021,2.300,0.920,0.4,-0.2,0.1
O5,0.847,3.440,1.263,-0.2,0.3,0.2
N6,2.254,1.734,0.643,0.2,0.0,0.2
C7,2.214,0.388,0.328,0.1,0.0,0.1
O8,3.166,-0.286,0.036,-0.1,0.1,0.1
C9,0.758,-0.064,0.448,-0.1,-0.1,-0.4
C10,0.327,-0.869,-0.747,-0.4,-0.1,-0.4
C11,-0.156,-2.164,-0.617,0.3,1.0,-0.2
C12,-0.562,-2.853,-1.755,-0.3,-0.1,-0.1
N13,-0.511,-2.346,-2.987,0.1,-0.2,0.2
C14,-0.034,-1.104,-3.106,-0.2,-0.5,0.6
C15,0.390,-0.334,-2.032,0.2,-0.1,0.2
H16,-2.884,0.214,2.409,-3.9,2.4,-5.2
H17,-1.837,-0.796,1.418,-3.2,1.8,-6.2
H18,-2.891,0.620,0.414,51.2,-29.3,84.2
H19,-0.497,0.869,2.758,-0.8,-1.8,0.6
H20,-1.397,2.183,2.032,0.1,-0.2,0.1
H21,-0.571,1.517,-0.214,-0.5,-0.2,0.4
H22,3.116,2.255,0.690,-0.2,-0.1,-0.1
H23,0.715,-0.700,1.336,0.0,0.0,0.1
H24,-0.221,-2.636,0.354,0.1,-0.3,0.2
H25,-0.947,-3.861,-1.669,0.1,0.0,-0.2
H26,0.012,-0.708,-4.111,0.0,0.3,-0.4
H27,0.773,0.663,-2.207,-0.2,0.1,0.2

# C=CO[C@H](/C=C/C(N)=O)C(=O)O

atom,x (Å),y (Å),z (Å),Fx (kcal/mol/Å),Fy (kcal/mol/Å),Fz (kcal/mol/Å)
C1,1.155,-0.047,3.215,-0.5,0.0,0.4
C2,1.737,-0.111,2.020,0.1,-0.2,-0.7
O3,1.142,-0.102,0.797,3.8,1.0,-0.9
C4,-0.255,-0.016,0.790,51.9,89.0,-86.7
C5,-0.777,-0.303,-0.583,1.2,1.3,-2.3
C6,-0.006,-0.516,-1.646,-1.1,0.2,0.5
C7,-0.643,-0.777,-2.967,-0.4,-0.4,-0.6
N8,0.238,-0.955,-3.986,-0.6,-0.3,-1.0
O9,-1.848,-0.834,-3.128,0.5,0.1,0.2
C10,-0.719,1.385,1.189,1.9,3.3,-2.4
O11,-0.058,2.380,1.131,-0.7,-0.2,0.3
O12,-2.006,1.349,1.583,-0.1,-0.4,0.0
H13,1.785,-0.074,4.089,-0.3,0.1,-0.2
H14,0.090,0.044,3.368,0.2,-0.2,-0.1
H15,2.808,-0.185,1.907,0.0,0.0,0.0
H16,-0.640,-0.643,1.411,-56.5,-93.1,92.3
H17,-1.853,-0.320,-0.701,-0.5,-0.2,-0.2
H18,1.072,-0.501,-1.564,0.4,0.1,0.1
H19,-0.125,-1.096,-4.911,0.3,0.1,0.9
H20,1.225,-0.855,-3.854,0.2,0.1,0.0
H21,-2.272,2.262,1.753,0.2,-0.2,0.3

# Nc1ccc([C@H]2CC[C@@H]([C@@H]3CO3)C2=O)cc1

atom,x (Å),y (Å),z (Å),Fx (kcal/mol/Å),Fy (kcal/mol/Å),Fz (kcal/mol/Å)
N1,-1.263,-2.617,4.049,-69.5,-77.5,0.2
C2,-1.161,-1.932,2.832,-2.5,-5.1,-1.2
C3,-2.210,-1.948,1.916,-0.2,1.4,-1.6
C4,-2.123,-1.218,0.737,-1.1,-0.1,0.1
C5,-0.999,-0.453,0.441,0.1,0.3,-0.4
C6,-0.904,0.331,-0.835,0.2,-0.4,0.7
C7,-0.718,1.846,-0.705,-0.1,0.4,-0.8
C8,-0.154,2.265,-2.069,0.0,-0.8,0.3
C9,0.838,1.150,-2.426,0.2,0.4,0.7
C10,2.220,1.447,-1.898,-0.1,0.3,0.1
C11,3.155,0.424,-1.439,0.3,0.3,-0.1
O12,2.427,1.230,-0.496,0.0,-0.3,-0.1
C13,0.251,-0.090,-1.745,0.3,-0.9,-0.5
O14,0.638,-1.219,-1.920,-0.4,1.0,0.1
C15,0.049,-0.442,1.362,0.0,0.0,0.2
C16,-0.029,-1.168,2.541,0.3,-0.5,1.0
H17,-2.005,-3.569,4.011,72.9,87.3,1.5
H18,-0.373,-2.873,4.447,-1.0,-5.2,-0.4
H19,-3.097,-2.533,2.127,0.4,-0.3,0.0
H20,-2.947,-1.250,0.035,0.6,0.0,0.3
H21,-1.805,0.144,-1.432,-0.2,0.0,-0.1
H22,-1.645,2.356,-0.455,0.0,-0.1,0.0
H23,0.009,2.055,0.079,0.2,0.0,0.3
H24,-0.957,2.298,-2.808,-0.1,-0.1,0.0
H25,0.317,3.247,-2.048,0.1,0.4,0.0
H26,0.915,0.969,-3.499,0.0,-0.2,-0.5
H27,2.639,2.384,-2.252,0.0,0.0,-0.1
H28,2.858,-0.614,-1.470,-0.1,-0.3,0.1
H29,4.216,0.634,-1.478,-0.2,0.0,0.0
H30,0.944,0.130,1.148,0.0,0.0,0.1
H31,0.795,-1.146,3.244,0.2,0.0,-0.1